Heart of single atoms of O, O20, computed

Start (Å):
O (0.04, 1.42, 0.07); O (0.65, 2.68, 0.01); O (1.84, 3.35, -0.04); O (3.21, 3.23, 0.07); O (4.33, 2.44, 0.00); O (4.59, 1.06, -0.05); O (4.24, -0.27, 0.06); O (3.31, -1.25, 0.11); O (2.28, -2.34, -0.10); O (1.33, -3.27, -0.02); O (0.36, -4.29, 0.00); O (-1.30, -3.16, -0.02); O (-2.20, -2.26, -0.07); O (-3.35, -1.19, -0.02); O (-4.11, -0.20, 0.04); O (-4.40, 1.01, 0.01); O (-4.22, 2.45, 0.04); O (-3.17, 3.26, -0.08); O (-1.82, 3.38, 0.06); O (-0.72, 2.71, 0.04)

Relaxed: 2 O3 and 7 O2
Energy released: 3775 kJ/mol, ±2%

House of single atoms of H, H16

Start (Å):
H (-2.77, 0.05, -0.05); H (-1.32, 0.06, 0.01); H (-0.23, 0.03, -0.03); H (1.14, 0.01, -0.05); H (2.36, -0.04, -0.08); H (2.83, 1.03, 0.02); H (2.89, 2.27, -0.05); H (2.74, 3.48, 0.06); H (1.95, 4.51, -0.03); H (0.91, 5.42, -0.12); H (0.03, 6.32, -0.03); H (-0.82, 5.77, 0.02); H (-1.72, 4.77, -0.05); H (-2.54, 3.82, -0.05); H (-2.75, 2.58, -0.07); H (-2.80, 1.25, 0.00)

Relaxed: 8 H2
Energy released: 340 kcal/mol, ±2%

Pair of linked rings of single atoms of O and Si, Si12O12

Start (Å):
Si 3.54 0.04 0.04
Si 3.01 1.81 0.01
Si 1.72 2.98 0.03
Si -0.04 3.50 0.02
Si -1.88 3.13 -0.05
Si -3.08 1.73 -0.15
Si -3.37 -0.06 0.01
Si -3.00 -1.63 0.00
Si -1.91 -3.19 -0.14
Si 0.13 -3.45 -0.03
Si 1.68 -2.98 0.01
Si 3.13 -1.79 -0.11
O 7.34 -0.03 0.02
O 6.74 0.06 1.80
O 5.42 -0.01 3.04
O 3.59 0.04 3.57
O 1.77 0.07 3.07
O 0.71 0.01 1.66
O 0.17 0.07 -0.03
O 0.68 0.01 -1.65
O 1.85 -0.02 -3.17
O 3.68 -0.09 -3.54
O 5.45 0.05 -2.94
O 6.60 -0.11 -1.79

Relaxed: Si12 and 6 O2
Energy released: 53.9 eV, ±2%

Relaxed positions (Å):
Si (2.02, -0.01, 0.86); Si (1.63, 2.16, 1.57); Si (-0.15, 1.06, 0.75); Si (-1.99, 1.17, -0.74); Si (-4.24, 1.77, -1.21); Si (-3.78, 1.85, 1.08); Si (-2.22, 0.37, 1.93); Si (-3.73, -0.33, 0.07); Si (-3.26, -2.58, -0.08); Si (-1.71, -1.28, -1.21); Si (0.25, -1.35, 0.03); Si (2.34, -2.14, 0.08); O (11.46, 0.07, 0.98); O (11.59, -0.00, 2.18); O (6.89, -0.31, 7.07); O (5.69, -0.35, 7.14); O (0.10, -0.42, 4.85); O (1.05, -0.87, 4.24); O (-0.15, 1.20, -3.95); O (-0.07, 0.17, -4.57); O (2.29, -0.11, -6.98); O (2.81, -0.07, -5.89); O (8.09, 0.12, -4.63); O (9.02, 0.01, -3.88)

Spring of single atoms of C, C25

Start (Å):
C (2.34, 0.05, 0.01); C (1.76, 1.35, 0.38); C (0.59, 2.02, 0.54); C (-0.77, 2.01, 0.87); C (-1.84, 1.13, 1.15); C (-2.13, -0.17, 1.43); C (-1.50, -1.42, 1.79); C (-0.31, -2.21, 2.11); C (1.03, -1.84, 2.19); C (2.05, -0.87, 2.69); C (2.12, 0.43, 2.92); C (1.49, 1.59, 3.25); C (0.10, 2.22, 3.58); C (-1.12, 1.94, 3.83); C (-2.17, 0.89, 4.04); C (-2.15, -0.59, 4.35); C (-1.34, -1.69, 4.70); C (0.01, -2.30, 5.05); C (1.33, -1.74, 5.34); C (2.13, -0.66, 5.57); C (2.04, 0.81, 5.92); C (1.22, 1.79, 6.13); C (-0.19, 2.18, 6.46); C (-1.39, 1.57, 6.71); C (-2.18, 0.46, 7.04)

Relaxed: C25
Energy released: 2122 kJ/mol, ±2%

Relaxed positions (Å):
C -3.48 1.17 -11.38
C -3.23 1.05 -10.11
C -2.97 0.94 -8.86
C -2.71 0.82 -7.61
C -2.45 0.70 -6.37
C -2.18 0.58 -5.12
C -1.92 0.47 -3.89
C -1.64 0.35 -2.63
C -1.36 0.24 -1.40
C -1.07 0.15 -0.15
C -0.77 0.07 1.07
C -0.46 -0.01 2.33
C -0.14 -0.05 3.55
C 0.19 -0.08 4.80
C 0.53 -0.09 6.02
C 0.87 -0.09 7.27
C 1.22 -0.07 8.48
C 1.58 -0.04 9.72
C 1.93 0.00 10.93
C 2.29 0.04 12.18
C 2.65 0.08 13.38
C 3.02 0.12 14.62
C 3.38 0.16 15.83
C 3.75 0.20 17.08
C 4.12 0.23 18.31

Star of single atoms of Cl, Na and O, Na5Cl9O6

Start (Å):
Na -0.74 5.36 0.09
Cl -1.28 3.33 0.02
Na -2.02 1.24 0.11
O -2.55 -0.70 -0.08
O -3.32 -2.64 -0.07
Cl -3.86 -4.76 0.02
Cl -1.95 -4.20 -0.03
Na -0.25 -2.94 0.02
Cl 1.55 -1.65 0.04
Cl 3.23 -0.35 -0.08
O 4.94 0.79 -0.01
Cl 6.61 1.96 0.10
Cl 3.20 2.34 -0.09
O 1.04 2.27 0.05
Na -3.17 2.19 -0.20
Cl -5.35 2.31 -0.15
O -4.89 0.79 -0.03
Cl 1.88 -4.40 -0.02
O 3.64 -5.39 -0.00
Na 3.29 -2.73 -0.04

Relaxed: Na5Cl9O6
Energy released: 23.0 eV, ±2%

Heated to 2200 K, 1.5 ps at each temperature: Na4Cl3O4, Cl2O, NaCl, Cl2 (chlorine) and ClO

Stick-man of single atoms of N, N20

Start (Å):
N 1.51 -0.04 -0.01
N 0.78 1.16 0.04
N -0.70 1.17 0.08
N -1.37 0.01 0.05
N -0.65 -1.17 -0.01
N 0.75 -1.23 -0.05
N -0.01 -2.80 0.02
N -0.07 -4.24 -0.07
N 0.12 -5.62 0.07
N -3.34 -2.49 -0.04
N -1.78 -2.63 0.04
N 0.83 -2.26 0.01
N 2.06 -1.35 -0.03
N 3.30 -0.72 0.04
N -2.33 -9.30 0.07
N -1.78 -8.23 0.05
N -1.00 -7.17 -0.01
N 0.98 -7.11 -0.01
N 1.64 -8.25 -0.05
N 2.30 -9.37 0.00

Relaxed: N8, N6 and 3 N2 (nitrogen)
Energy released: 5025 kJ/mol, ±2%

Heated to 2200 K, 1.5 ps at each temperature: 10 N2